## Conformers, calculated (isolated molecules, atoms numbered as in the SMILES, hydrogens last, ±0.1 kcal/mol)

### COCCC(=O)C(=O)CC(F)F

conformer: shape | relative energy (kcal/mol)
1: C1-O2-C3-C4 178°; O2-C3-C4-C5 -40°; C3-C4-C5-O6 134°; C4-C5-C7-O8 -28°; C5-C7-C9-C10 170° | 0.00
2: C1-O2-C3-C4 -84°; O2-C3-C4-C5 -50°; C3-C4-C5-O6 -96°; C4-C5-C7-O8 40°; C5-C7-C9-C10 172° | 0.30
3: C1-O2-C3-C4 180°; O2-C3-C4-C5 -179°; C3-C4-C5-O6 -1°; C4-C5-C7-O8 3°; C5-C7-C9-C10 166° | 0.65
4: C1-O2-C3-C4 -175°; O2-C3-C4-C5 68°; C3-C4-C5-O6 29°; C4-C5-C7-O8 2°; C5-C7-C9-C10 63° | 0.65
5: C1-O2-C3-C4 -179°; O2-C3-C4-C5 -179°; C3-C4-C5-O6 -1°; C4-C5-C7-O8 11°; C5-C7-C9-C10 56° | 0.96

### COCCC(=O)C(=O)CC(N)=O

1: C1-O2-C3-C4 177°; O2-C3-C4-C5 -40°; C3-C4-C5-O6 141°; C4-C5-C7-O8 -36°; C5-C7-C9-C10 168°; hydrogen bond N11-H···O8 1.98 Å | 0.00
2: C1-O2-C3-C4 173°; O2-C3-C4-C5 -73°; C3-C4-C5-O6 -17°; C4-C5-C7-O8 -32°; C5-C7-C9-C10 -63° | 0.45
3: C1-O2-C3-C4 179°; O2-C3-C4-C5 179°; C3-C4-C5-O6 -1°; C4-C5-C7-O8 28°; C5-C7-C9-C10 60° | 0.62
4: C1-O2-C3-C4 -179°; O2-C3-C4-C5 179°; C3-C4-C5-O6 111°; C4-C5-C7-O8 -26°; C5-C7-C9-C10 -58° | 0.86
5: C1-O2-C3-C4 -179°; O2-C3-C4-C5 -179°; C3-C4-C5-O6 0°; C4-C5-C7-O8 3°; C5-C7-C9-C10 161°; hydrogen bond N11-H···O8 2.00 Å | 0.90

### COCCC(=O)C(=O)CC1CCC1

1: C1-O2-C3-C4 80°; O2-C3-C4-C5 54°; C3-C4-C5-O6 96°; C4-C5-C7-O8 -37°; C5-C7-C9-C10 -174° | 0.00
2: C1-O2-C3-C4 179°; O2-C3-C4-C5 -54°; C3-C4-C5-O6 -81°; C4-C5-C7-O8 33°; C5-C7-C9-C10 -174° | 0.20
3: C1-O2-C3-C4 174°; O2-C3-C4-C5 -61°; C3-C4-C5-O6 -58°; C4-C5-C7-O8 20°; C5-C7-C9-C10 -174° | 0.34
4: C1-O2-C3-C4 179°; O2-C3-C4-C5 -180°; C3-C4-C5-O6 -2°; C4-C5-C7-O8 3°; C5-C7-C9-C10 76° | 0.57
5: C1-O2-C3-C4 -179°; O2-C3-C4-C5 -178°; C3-C4-C5-O6 98°; C4-C5-C7-O8 3°; C5-C7-C9-C10 -173° | 1.38

### COCCC(=O)C(=O)CCC#N

1: C1-O2-C3-C4 -178°; O2-C3-C4-C5 40°; C3-C4-C5-O6 -139°; C4-C5-C7-O8 38°; C5-C7-C9-C10 171° | 0.00
2: C1-O2-C3-C4 -177°; O2-C3-C4-C5 -45°; C3-C4-C5-O6 126°; C4-C5-C7-O8 -26°; C5-C7-C9-C10 -66° | 0.69
3: C1-O2-C3-C4 179°; O2-C3-C4-C5 -53°; C3-C4-C5-O6 -85°; C4-C5-C7-O8 36°; C5-C7-C9-C10 -178° | 1.37
4: C1-O2-C3-C4 177°; O2-C3-C4-C5 -41°; C3-C4-C5-O6 135°; C4-C5-C7-O8 -28°; C5-C7-C9-C10 173° | 1.87
5: C1-O2-C3-C4 -173°; O2-C3-C4-C5 70°; C3-C4-C5-O6 24°; C4-C5-C7-O8 0°; C5-C7-C9-C10 173° | 2.11

### COCCC(=O)C(=O)CSC

1: C1-O2-C3-C4 173°; O2-C3-C4-C5 -57°; C3-C4-C5-O6 119°; C4-C5-C7-O8 -28°; C5-C7-C9-S10 -80° | 0.00
2: C1-O2-C3-C4 -76°; O2-C3-C4-C5 -66°; C3-C4-C5-O6 -100°; C4-C5-C7-O8 24°; C5-C7-C9-S10 75° | 0.34
3: C1-O2-C3-C4 173°; O2-C3-C4-C5 -71°; C3-C4-C5-O6 -23°; C4-C5-C7-O8 -14°; C5-C7-C9-S10 -82° | 0.35
4: C1-O2-C3-C4 -76°; O2-C3-C4-C5 -59°; C3-C4-C5-O6 -69°; C4-C5-C7-O8 -6°; C5-C7-C9-S10 -83° | 1.11
5: C1-O2-C3-C4 -178°; O2-C3-C4-C5 41°; C3-C4-C5-O6 -140°; C4-C5-C7-O8 36°; C5-C7-C9-S10 179° | 1.93

### COCCC(=O)C(=O)Cc1cccs1

1: C1-O2-C3-C4 176°; O2-C3-C4-C5 -51°; C3-C4-C5-O6 125°; C4-C5-C7-O8 -26°; C5-C7-C9-C10 -75° | 0.00
2: C1-O2-C3-C4 174°; O2-C3-C4-C5 -42°; C3-C4-C5-O6 144°; C4-C5-C7-O8 -39°; C5-C7-C9-C10 -171° | 0.88
3: C1-O2-C3-C4 -174°; O2-C3-C4-C5 71°; C3-C4-C5-O6 22°; C4-C5-C7-O8 13°; C5-C7-C9-C10 78° | 1.07
4: C1-O2-C3-C4 179°; O2-C3-C4-C5 179°; C3-C4-C5-O6 -2°; C4-C5-C7-O8 -17°; C5-C7-C9-C10 -75° | 1.13
5: C1-O2-C3-C4 180°; O2-C3-C4-C5 -176°; C3-C4-C5-O6 -107°; C4-C5-C7-O8 37°; C5-C7-C9-C10 68° | 1.38